**Computed reaction enthalpies from bond strengths (gas phase, 298.15 K, bond dissociation enthalpies in kJ/mol, ±2 kJ/mol)**

C=Cc1cccc(NCC(C)C)c1 + hydrogen bromide, Br -> bromomethane, CBr + C=Cc1cccc(NCCC)c1; broken C-C in C=Cc1cccc(NCC(C)C)c1 372, Br-H in hydrogen bromide, Br 365; formed C-Br in bromomethane, CBr 294, C-H in C=Cc1cccc(NCCC)c1 414; ΔH 737 - 708 = 29 kJ/mol